Isomers (calculated, isolated molecules, 298.15 K)

**C6H7F4NO3 (±0.2 kcal/mol)**

| isomer | relative enthalpy (kcal/mol) |
| --- | --- |
| O=C(O)[C@@H]1N[C@H](OC(F)(F)F)C[C@@H]1F | 1.0 |
| O=C(O)[C@@H]1N[C@@H](OC(F)(F)F)C[C@H]1F | 1.1 |
| O=C(O)[C@@H]1N[C@H](OC(F)(F)F)C[C@H]1F | 0.6 |
| O=C(O)[C@@H]1N[C@@H](OC(F)(F)F)C[C@@H]1F | 0.0 |

**C6H10FN (±0.18 kcal/mol)**

| isomer | relative enthalpy (kcal/mol) |
| --- | --- |
| C=CC[N@@]1C[C@@H]1CF | 0.0 |
| C=CC[N@@]1C[C@H]1CF | 2.9 |

**C7H16O2 (±0.4 kcal/mol)**

| isomer | relative enthalpy (kcal/mol) |
| --- | --- |
| COC(CC(C)C)OC | 25.4 |
| C[C@@H](O)[C@H](O)C(C)(C)C | 7.6 |
| CC(C)C[C@@H](O)[C@@H](C)O | 7.1 |
| CC[C@@](O)(OC)C(C)C | 11.3 |
| CCCC(O)(O)C(C)C | 0.0 |
| CC(C)(C)[C@@H](O)CCO | 9.2 |
| CO[C@@](C)(O)C(C)(C)C | 10.0 |
| CC(C)(C)C[C@@H](O)CO | 10.0 |